Calculated proton affinities (isolated molecules, 298.15 K, ±0.02 eV):

COCC(COC(F)(F)F)OC(C)=O:

| ion formed | atom | proton affinity (eV) |
| --- | --- | --- |
| COCC(COC(F)(F)F)OC(C)=[OH+] | O | 9.028 |
| C[OH+]CC(COC(F)(F)F)OC(C)=O | O | 8.923 |
| COCC(COC(F)(F)F)[OH+]C(C)=O | O | 8.114 |

CC(=O)OC1CCC(O)CC1:

| ion formed | atom | proton affinity (eV) |
| --- | --- | --- |
| CC(=[OH+])OC1CCC(O)CC1 | O | 8.826 |
| CC(=O)[OH+]C1CCC(O)CC1 | O | 8.082 |

CC(C)C=CCC(N)=O:

| ion formed | atom | proton affinity (eV) |
| --- | --- | --- |
| CC(C)C=CCC(N)=[OH+] | O | 9.316 |